A relaxed molecule: calculated positions (Å); atoms in the order of the SMILES, hydrogens last

## Cc1ccc(CC(=O)/C=C(/O)[C@H]2CO2)cc1

| atom | x (Å) | y (Å) | z (Å) |
| --- | --- | --- | --- |
| C1 | 4.71 | -0.10 | -0.94 |
| C2 | 3.29 | -0.57 | -0.76 |
| C3 | 2.47 | -0.82 | -1.86 |
| C4 | 1.17 | -1.28 | -1.69 |
| C5 | 0.65 | -1.50 | -0.42 |
| C6 | -0.77 | -1.97 | -0.22 |
| C7 | -1.59 | -0.88 | 0.45 |
| O8 | -1.89 | -0.96 | 1.63 |
| C9 | -1.93 | 0.26 | -0.41 |
| C10 | -2.75 | 1.25 | -0.01 |
| O11 | -3.02 | 2.28 | -0.83 |
| C12 | -3.42 | 1.34 | 1.32 |
| C13 | -3.16 | 2.50 | 2.16 |
| O14 | -4.36 | 2.43 | 1.38 |
| C15 | 1.46 | -1.24 | 0.69 |
| C16 | 2.76 | -0.78 | 0.52 |
| H17 | 5.37 | -0.94 | -1.12 |
| H18 | 4.79 | 0.58 | -1.78 |
| H19 | 5.07 | 0.42 | -0.05 |
| H20 | 2.86 | -0.65 | -2.85 |
| H21 | 0.56 | -1.47 | -2.56 |
| H22 | -1.21 | -2.23 | -1.18 |
| H23 | -0.80 | -2.84 | 0.43 |
| H24 | -1.52 | 0.30 | -1.40 |
| H25 | -3.70 | 2.80 | -0.39 |
| H26 | -3.74 | 0.41 | 1.78 |
| H27 | -2.45 | 3.24 | 1.83 |
| H28 | -3.31 | 2.41 | 3.23 |
| H29 | 1.07 | -1.39 | 1.68 |
| H30 | 3.38 | -0.59 | 1.39 |

Angles: C1–C2–C3 121°, C1–C2–C16 121°, C3–C2–C16 118°, C2–C3–C4 121°, C3–C4–C5 121°, C4–C5–C6 121°, C4–C5–C15 119°, C6–C5–C15 120°, C5–C6–C7 110°, C6–C7–O8 121°, C6–C7–C9 115°, O8–C7–C9 124°, C7–C9–C10 123°, C9–C10–O11 120°, C9–C10–C12 126°, O11–C10–C12 114°, C10–C12–C13 119°, C10–C12–O14 112°, C13–C12–O14 59°, C12–C13–O14 60°, C12–O14–C13 61°, C5–C15–C16 120°, C2–C16–C15 121°

C9=C10 E: C7 and O11 on opposite sides